Vibrations (calculated, gas phase, harmonic):

**C=C/C=C\N[C@H](C=C)[C@@H]1CO1, C9H13NO**

Frequencies (harmonic, cm-1): 42, 67, 79, 97, 103, 126, 199, 237, 272, 329, 371, 400, 436, 487, 605, 661, 672, 690, 764, 792, 844, 874, 902, 909, 936, 952, 961, 990, 1010, 1021, 1036, 1090, 1116, 1154, 1167, 1181, 1197, 1220, 1281, 1300, 1310, 1327, 1337, 1354, 1398, 1437, 1448, 1469, 1502, 1528, 1649, 1693, 1702, 2970, 3123, 3142, 3145, 3147, 3150, 3160, 3177, 3195, 3222, 3240, 3244, 3563
Zero-point energy: 5.530 eV
Entropy at 298.15 K (vibrations below 60 cm^-1 counted as 60): 454.6 J/(mol K)
Rotational constants (GHz): 1.556, 0.618, 0.465

**C=C/C=C/NC(C=C)C=C, C9H13N**

Frequencies (harmonic, cm-1): 52, 79, 95, 112, 129, 171, 228, 269, 286, 346, 377, 402, 468, 475, 597, 651, 664, 684, 723, 840, 889, 892, 945, 951, 952, 964, 988, 1016, 1020, 1023, 1026, 1128, 1165, 1207, 1238, 1291, 1306, 1314, 1318, 1321, 1350, 1363, 1439, 1459, 1463, 1514, 1654, 1688, 1695, 1708, 2972, 3139, 3144, 3149, 3151, 3155, 3164, 3167, 3180, 3240, 3242, 3250, 3618
Zero-point energy: 5.363 eV
Entropy at 298.15 K (vibrations below 60 cm^-1 counted as 60): 438.0 J/(mol K)
Rotational constants (GHz): 2.326, 0.648, 0.585

**C=C/C=C\NC(C=C)C=C, C9H13N**

Frequencies (harmonic, cm-1): 40, 60, 79, 91, 114, 131, 210, 273, 293, 351, 370, 414, 440, 524, 623, 648, 677, 686, 789, 793, 895, 902, 930, 946, 950, 962, 986, 1008, 1015, 1021, 1056, 1131, 1158, 1196, 1222, 1292, 1304, 1313, 1320, 1329, 1333, 1395, 1441, 1458, 1473, 1502, 1649, 1690, 1696, 1703, 2985, 3141, 3143, 3144, 3149, 3157, 3160, 3178, 3197, 3239, 3239, 3243, 3585
Zero-point energy: 5.359 eV
Entropy at 298.15 K (vibrations below 60 cm^-1 counted as 60): 447.5 J/(mol K)
Rotational constants (GHz): 2.174, 0.621, 0.503

**C=C/C=C\N[C@H](C=C)CC(=O)O, C9H13NO2**

Frequencies (harmonic, cm-1): 26, 47, 56, 89, 108, 131, 160, 166, 206, 268, 347, 369, 396, 470, 478, 526, 549, 645, 654, 661, 672, 718, 775, 801, 872, 902, 903, 930, 945, 965, 982, 1010, 1023, 1030, 1067, 1142, 1159, 1178, 1208, 1246, 1274, 1292, 1322, 1331, 1356, 1389, 1397, 1429, 1452, 1461, 1471, 1508, 1648, 1695, 1699, 1806, 3051, 3056, 3102, 3142, 3149, 3154, 3166, 3169, 3188, 3242, 3243, 3588, 3769
Zero-point energy: 5.668 eV
Entropy at 298.15 K (vibrations below 60 cm^-1 counted as 60): 478.1 J/(mol K)
Rotational constants (GHz): 1.046, 0.652, 0.457

**C=C/C=C/N[C@H](C=C)CN, C8H14N2**

Frequencies (harmonic, cm-1): 53, 88, 100, 120, 150, 169, 227, 255, 267, 290, 321, 372, 468, 498, 514, 596, 659, 680, 716, 829, 837, 877, 900, 938, 944, 947, 967, 985, 1019, 1022, 1042, 1111, 1132, 1189, 1207, 1251, 1290, 1311, 1314, 1318, 1344, 1352, 1379, 1422, 1446, 1464, 1512, 1522, 1652, 1654, 1691, 1705, 3002, 3019, 3093, 3135, 3136, 3147, 3155, 3164, 3171, 3240, 3245, 3508, 3601, 3625
Zero-point energy: 5.725 eV
Entropy at 298.15 K (vibrations below 60 cm^-1 counted as 60): 440.2 J/(mol K)
Rotational constants (GHz): 2.785, 0.621, 0.569

**C=C/C=C\N[C@H](C=C)CN, C8H14N2**

Frequencies (harmonic, cm-1): 36, 64, 74, 99, 119, 145, 214, 258, 297, 312, 341, 387, 399, 443, 613, 652, 684, 712, 717, 784, 842, 888, 895, 926, 942, 950, 962, 979, 1010, 1026, 1085, 1109, 1118, 1187, 1219, 1226, 1283, 1310, 1318, 1332, 1340, 1355, 1401, 1419, 1460, 1465, 1501, 1503, 1648, 1662, 1688, 1698, 3017, 3039, 3096, 3138, 3141, 3149, 3149, 3170, 3191, 3234, 3241, 3518, 3570, 3603
Zero-point energy: 5.725 eV
Entropy at 298.15 K (vibrations below 60 cm^-1 counted as 60): 449.7 J/(mol K)
Rotational constants (GHz): 1.980, 0.663, 0.556